Calculated enthalpies of isomers (gas phase, 298.15 K)

C6H6FNS (±0.4 kcal/mol)

isomer	relative enthalpy (kcal/mol)
CSc1cccnc1F	4.9
CSc1ccnc(F)c1	2.0
CSc1cccc(F)n1	0.0

C6H9Cl2NO (±0.2 kcal/mol)

isomer	relative enthalpy (kcal/mol)
C[C@@H]1[C@H](Cl)[C@](N)(C=O)[C@@H]1Cl	3.4
C[C@@H]1[C@H](Cl)[C@](N)(C=O)[C@H]1Cl	1.6
C[C@H]1[C@H](Cl)[C@](N)(C=O)[C@@H]1Cl	0.5
C[C@H]1[C@H](Cl)[C@@](N)(C=O)[C@@H]1Cl	0.0

C5H7ClO4 (±0.5 kcal/mol)

isomer	relative enthalpy (kcal/mol)
COC(=O)COC(=O)CCl	17.0
COC(=O)CC(=O)OCCl	14.8
CC(=O)OCC(=O)OCCl	13.5
CC(=O)OCOC(=O)CCl	11.2
O=C(O)CC(=O)OCCCl	2.7
O=C(O)CCC(=O)OCCl	0.0

C16H28N2O3 (±0.9 kcal/mol)

isomer	relative enthalpy (kcal/mol)
COC[C@](C)(c1cc(C(C)(C)C)cnn1)[C@H](CCO)OC	47.3
CN[C@H]1O[C@H](OC)[C@@H]2[C@H]1CCN2C(=O)CC1CCCCC1	0.0

C9H9NO4 (±0.2 kcal/mol)

isomer	relative enthalpy (kcal/mol)
NC(=O)COC(=O)/C=C\c1ccco1	3.2
NC(=O)COC(=O)/C=C/c1ccco1	0.0

C9H11NO (±0.5 kcal/mol)

isomer	relative enthalpy (kcal/mol)
C=C[C@H](C#N)O/C=C\C1CC1	50.6
C=CC/C=C/O[C@H](C#N)C=C	44.7
NC/C=C\Oc1ccccc1	7.3
CO/C=C/c1ccc(N)cc1	1.0
OCC/C=C/c1ccncc1	0.0